Computed conformers (gas phase, atoms numbered as in the SMILES, hydrogens last, machine-learned potential, ±0.4 kJ/mol)

O=C(O)C/C=C\C(=O)COc1ccccc1:

conformer: shape, ΔE (kJ/mol)
- 1: O1-C2-O3-H17 -180°; O1-C2-C4-C5 103°; C2-C4-C5-C6 95°; C5-C6-C7-O8 -28°; C6-C7-C9-O10 -26°; hydrogen bond O3-H···O8 1.78 Å, 0.00
- 2: O1-C2-O3-H17 0°; O1-C2-C4-C5 -4°; C2-C4-C5-C6 -175°; C5-C6-C7-O8 -6°; C6-C7-C9-O10 -26°, 1.39
- 3: O1-C2-O3-H17 179°; O1-C2-C4-C5 -101°; C2-C4-C5-C6 -93°; C5-C6-C7-O8 23°; C6-C7-C9-O10 -22°; hydrogen bond O3-H···O8 1.78 Å, 1.79
- 4: O1-C2-O3-H17 -180°; O1-C2-C4-C5 102°; C2-C4-C5-C6 94°; C5-C6-C7-O8 -24°; C6-C7-C9-O10 1°; hydrogen bond O3-H···O8 1.78 Å, 4.03

O=C(O)CCC(=O)/C=C/CCO:

- 1: O1-C2-O3-H13 1°; O1-C2-C4-C5 -20°; C2-C4-C5-C6 -68°; C4-C5-C6-O7 -5°; C5-C6-C8-C9 -1°, 0.00
- 2: O1-C2-O3-H13 -1°; O1-C2-C4-C5 17°; C2-C4-C5-C6 68°; C4-C5-C6-O7 8°; C5-C6-C8-C9 0°, 1.57
- 3: O1-C2-O3-H13 1°; O1-C2-C4-C5 -16°; C2-C4-C5-C6 -68°; C4-C5-C6-O7 -7°; C5-C6-C8-C9 -180°, 2.07
- 4: O1-C2-O3-H13 -1°; O1-C2-C4-C5 20°; C2-C4-C5-C6 67°; C4-C5-C6-O7 5°; C5-C6-C8-C9 179°, 4.54
- 5: O1-C2-O3-H13 0°; O1-C2-C4-C5 1°; C2-C4-C5-C6 -180°; C4-C5-C6-O7 2°; C5-C6-C8-C9 -2°, 5.28

O=C(O)CCC(=O)/C=C\CCO:

- 1: O1-C2-O3-H13 -11°; O1-C2-C4-C5 54°; C2-C4-C5-C6 53°; C4-C5-C6-O7 66°; C5-C6-C8-C9 135°; hydrogen bond O3-H···O12 1.83 Å; hydrogen bond O12-H···O1 2.15 Å, 0.00
- 2: O1-C2-O3-H13 0°; O1-C2-C4-C5 -5°; C2-C4-C5-C6 177°; C4-C5-C6-O7 -3°; C5-C6-C8-C9 -155°; hydrogen bond O12-H···O7 1.96 Å, 1.59
- 3: O1-C2-O3-H13 2°; O1-C2-C4-C5 -156°; C2-C4-C5-C6 62°; C4-C5-C6-O7 2°; C5-C6-C8-C9 -155°; hydrogen bond O12-H···O7 1.97 Å, 4.54
- 4: O1-C2-O3-H13 0°; O1-C2-C4-C5 -14°; C2-C4-C5-C6 -68°; C4-C5-C6-O7 -7°; C5-C6-C8-C9 -162°, 8.66
- 5: O1-C2-O3-H13 0°; O1-C2-C4-C5 -3°; C2-C4-C5-C6 177°; C4-C5-C6-O7 -2°; C5-C6-C8-C9 165°, 9.98